Conformers of Cc1ccc([C@H](N)CC(F)(F)F)cc1 (calculated, isolated molecules, atoms numbered as in the SMILES, hydrogens last, ±0.1 kcal/mol):

{"conformer": "1", "shape": "C4-C5-C6-N7 -141°; C5-C6-N7-H21 58°; C5-C6-C8-C9 -166°; C6-C8-C9-F10 178°", "energy_above_the_lowest_kcal_per_mol": 0.00}
{"conformer": "2", "shape": "C4-C5-C6-N7 -130°; C5-C6-N7-H21 52°; C5-C6-C8-C9 -67°; C6-C8-C9-F10 -53°", "energy_above_the_lowest_kcal_per_mol": 1.15}
{"conformer": "3", "shape": "C4-C5-C6-N7 -101°; C5-C6-N7-H21 -55°; C5-C6-C8-C9 -162°; C6-C8-C9-F10 -60°", "energy_above_the_lowest_kcal_per_mol": 2.45}
{"conformer": "4", "shape": "C4-C5-C6-N7 -120°; C5-C6-N7-H21 -63°; C5-C6-C8-C9 -174°; C6-C8-C9-F10 164°", "energy_above_the_lowest_kcal_per_mol": 2.52}
{"conformer": "5", "shape": "C4-C5-C6-N7 -155°; C5-C6-N7-H21 -65°; C5-C6-C8-C9 56°; C6-C8-C9-F10 48°", "energy_above_the_lowest_kcal_per_mol": 2.68}